**Computed enthalpies of isomers (isolated molecules, 298.15 K, ±1.4 kJ/mol)**

C14H25ClN4O3S

isomer: ΔH relative to the lowest isomer listed (kJ/mol)
- CN[C@@H]1NCC[C@@H](C(=O)O[C@]2(N)CC[C@]3(Cl)CCN[C@@]32SC)O1: 0
- CN[C@@H]1NCC[C@@H](C(=O)O[C@@]2(N)CC[C@@]3(Cl)CCN[C@]32SC)O1: 5
- CN[C@@H]1NCC[C@@H](C(=O)O[C@]2(N)CC[C@@]3(Cl)CCN[C@]32SC)O1: 8
- CN[C@@H]1NCC[C@@H](C(=O)O[C@@]2(N)CC[C@@]3(Cl)CCN[C@@]32SC)O1: 71

C6H12O4S2

- CS[C@@H](CS(C)(=O)=O)OC(C)=O: 0
- CSC[C@@H](OC(C)=O)S(C)(=O)=O: 5
- CS(=O)(=O)CSC(=O)CCCO: 20
- CS(=O)(=O)CC(=O)SCCCO: 28
- CS[C@@H](O)CC(=O)CS(C)(=O)=O: 36
- CC(=O)O[C@@H](C[S@](C)=O)[S@@](C)=O: 112

C3H4N2OS

- COc1ncsn1: 0
- ONc1cncs1: 156
- CSc1conn1: 160